## Reaction energies (computed, gas phase, 298.15 K, ±0.03 eV)

| reaction | heat of reaction (eV) | ΔG (eV) |
| --- | --- | --- |
| Cc1cccc(C=CCN)c1 + methane, C → CC=Cc1cccc(C)c1 + methylamine, CN | 0.180 | 0.091 |
| Cc1cccc(C=CCN)c1 + hydrogen bromide, Br → Cc1cccc(CC(Br)CN)c1 | -0.727 | -0.234 |
| ClCC=Cc1cccc(C2CC2)c1 + hydrogen bromide, Br → ClCC(Br)Cc1cccc(C2CC2)c1 | -0.661 | -0.147 |
| ClCC=Cc1cccc(C2CC2)c1 + 1,3-butadiene, C=CC=C → ClCC1CC=CCC1c1cccc(C2CC2)c1 | -1.688 | -1.002 |